Enthalpies of homolysis, calculated (isolated molecules, 298.15 K, ±0.5 kcal/mol):

CNC(=O)OCC(=O)OC

| bond | radicals formed | enthalpy of homolysis (kcal/mol) |
| --- | --- | --- |
| N-H | C[N]C(=O)OCC(=O)OC + [H] (hydrogen atom) | 107.3 |
| C-N | C[NH] + COC(=O)CO[C]=O | 103.4 |
| C-O | CN[C]=O + COC(=O)C[O] | 101.3 |
| C-O | CNC(=O)OC[C]=O + C[O] (methoxy radical) | 100.3 |
| C-H | [CH2]OC(=O)COC(=O)NC + [H] (hydrogen atom) | 99.8 |
| C-N | [CH3] (methyl radical) + COC(=O)COC([NH])=O | 95.5 |
| C-H | [CH2]NC(=O)OCC(=O)OC + [H] (hydrogen atom) | 94.4 |
| C-H | CNC(=O)O[CH]C(=O)OC + [H] (hydrogen atom) | 92.0 |
| C-C | [CH2]OC(=O)NC + CO[C]=O | 91.0 |
| C-O | CNC(=O)OCC([O])=O + [CH3] (methyl radical) | 89.4 |
| C-O | CNC([O])=O + [CH2]C(=O)OC | 83.3 |

CNC(=O)OCC(C)(C)C

| bond | radicals formed | enthalpy of homolysis (kcal/mol) |
| --- | --- | --- |
| N-H | C[N]C(=O)OCC(C)(C)C + [H] (hydrogen atom) | 106.9 |
| C-H | [CH2]C(C)(C)COC(=O)NC + [H] (hydrogen atom) | 102.4 |
| C-N | C[NH] + CC(C)(C)CO[C]=O | 100.9 |
| C-H | CNC(=O)O[CH]C(C)(C)C + [H] (hydrogen atom) | 98.5 |
| C-O | CN[C]=O + CC(C)(C)C[O] | 98.4 |
| C-N | [CH3] (methyl radical) + CC(C)(C)COC([NH])=O | 94.5 |
| C-H | [CH2]NC(=O)OCC(C)(C)C + [H] (hydrogen atom) | 93.9 |
| C-O | CNC([O])=O + [CH2]C(C)(C)C | 90.3 |
| C-C | CNC(=O)OC[C](C)C + [CH3] (methyl radical) | 87.7 |
| C-C | [CH2]OC(=O)NC + C[C](C)C (tert-butyl radical) | 87.1 |